**Heats of reaction, calculated (isolated molecules, 298.15 K, machine-learned potential, ±5 kJ/mol)**

| reaction | type | reaction enthalpy (kJ/mol) | ΔG (kJ/mol) | log10 K |
| --- | --- | --- | --- | --- |
| CC(c1ccsc1)n1cc(C(F)(F)S(=O)(=O)C2CCCCN2)nn1 + ClCl → CC(c1ccsc1)n1nnc(C(F)(F)S(=O)(=O)C2CCCCN2)c1Cl + Cl | chlorination of the aromatic ring | -91 | -88 | 15.4 |
| CC(c1ccsc1)n1cc(C(F)(F)S(=O)(=O)C2CCCCN2)nn1 + O[N+](=O)[O-] → CC(c1csc([N+](=O)[O-])c1)n1cc(C(F)(F)S(=O)(=O)C2CCCCN2)nn1 + O | nitration of the aromatic ring with nitric acid | -90 | -85 | 14.9 |
| CC(c1ccsc1)n1cc(C(F)(F)S(=O)(=O)C2CCCCN2)nn1 + O[N+](=O)[O-] → CC(c1ccsc1[N+](=O)[O-])n1cc(C(F)(F)S(=O)(=O)C2CCCCN2)nn1 + O | nitration of the aromatic ring with nitric acid | -91 | -85 | 14.9 |
| CC(c1ccsc1)n1cc(C(F)(F)S(=O)(=O)C2CCCCN2)nn1 + ClCl → O=S(=O)(C1CCCCN1)C(F)(F)c1cn(C(CCl)c2ccsc2)nn1 + Cl | chlorination of a saturated carbon | -106 | -106 | 18.5 |